Computed electron affinities of radicals (isolated molecules, 298.15 K, from a machine-learned potential, ±0.5 kcal/mol)

radical                            anion                               electron affinity (kcal/mol)
CN(C)[CH]C(=O)N=[N+]=[N-]          CN(C)[CH-]C(=O)N=[N+]=[N-]          36.9
CS[CH]C(=O)N=[N+]=[N-]             CS[CH-]C(=O)N=[N+]=[N-]             51.7
C[Si](C)(C)[CH]C(=O)N=[N+]=[N-]    C[Si](C)(C)[CH-]C(=O)N=[N+]=[N-]    61.5
Cc1ccc([CH]C(=O)N=[N+]=[N-])cc1    Cc1ccc([CH-]C(=O)N=[N+]=[N-])cc1    55.0
N#C[CH]C(=O)N=[N+]=[N-]            N#C[CH-]C(=O)N=[N+]=[N-]            76.0
N#C[CH]CC(=O)N=[N+]=[N-]           N#C[CH-]CC(=O)N=[N+]=[N-]           45.0
N#CC[CH]C(=O)N=[N+]=[N-]           N#CC[CH-]C(=O)N=[N+]=[N-]           64.6
N#Cc1ccc([CH]C(=O)N=[N+]=[N-])cc1  N#Cc1ccc([CH-]C(=O)N=[N+]=[N-])cc1  69.8
[N-]=[N+]=NC(=O)[CH]C(=O)O         [N-]=[N+]=NC(=O)[CH-]C(=O)O         82.5
[N-]=[N+]=NC(=O)CC([O])=O          [N-]=[N+]=NC(=O)CC(=O)[O-]          92.8
[N-]=[N+]=NC(=O)[CH]C(F)(F)F       [N-]=[N+]=NC(=O)[CH-]C(F)(F)F       74.4
[N-]=[N+]=NC(=O)[CH]C1CC1          [N-]=[N+]=NC(=O)[CH-]C1CC1          47.5
[N-]=[N+]=NC(=O)[CH]C1CCC1         [N-]=[N+]=NC(=O)[CH-]C1CCC1         51.6
[N-]=[N+]=NC(=O)[CH]C1CO1          [N-]=[N+]=NC(=O)[CH-]C1CO1          58.5